Reaction thermochemistry (calculated, isolated molecules, 298.15 K, from a machine-learned potential, ±0.04 eV)

reaction	type	ΔH (eV)	Gibbs energy of reaction (eV)
CC(=O)OCNC(=O)C(C)CS(C)(=O)=O + C → CC(=O)NCOC(C)=O + CCCS(C)(=O)=O	exchange of groups with methane	0.177	-0.014